Enthalpies of homolysis (calculated, isolated molecules, 298.15 K, ±0.02 eV)

Clc1cc(Br)on1:

| bond | radicals formed | enthalpy of homolysis (eV) |
| --- | --- | --- |
| C-Br | Clc1c[c]on1 + [Br] (bromine atom) | 3.651 |
| C-Cl | [Cl] (chlorine atom) + Brc1c[c]no1 | 4.225 |
| C-H | Clc1[c]c(Br)on1 + [H] (hydrogen atom) | 5.361 |

Clc1cc(C2CC2)no1:

| bond | radicals formed | enthalpy of homolysis (eV) |
| --- | --- | --- |
| C-Cl | [Cl] (chlorine atom) + [c]1cc(C2CC2)no1 | 4.304 |
| C-H | Clc1cc([C]2CC2)no1 + [H] (hydrogen atom) | 4.434 |
| C-H | Clc1cc(C2[CH]C2)no1 + [H] (hydrogen atom) | 4.728 |
| C-C | Clc1c[c]no1 + [CH]1CC1 | 5.162 |
| C-H | Clc1[c]c(C2CC2)no1 + [H] (hydrogen atom) | 5.282 |

FC(F)(F)Oc1cc(C2CC2)no1:

| bond | radicals formed | enthalpy of homolysis (eV) |
| --- | --- | --- |
| C-O | F[C](F)F + [O]c1cc(C2CC2)no1 | 2.918 |
| C-H | FC(F)(F)Oc1cc([C]2CC2)no1 + [H] (hydrogen atom) | 4.438 |
| C-H | FC(F)(F)Oc1cc(C2[CH]C2)no1 + [H] (hydrogen atom) | 4.730 |
| C-O | [O]C(F)(F)F + [c]1cc(C2CC2)no1 | 4.913 |
| C-C | FC(F)(F)Oc1c[c]no1 + [CH]1CC1 | 5.180 |
| C-H | FC(F)(F)Oc1[c]c(C2CC2)no1 + [H] (hydrogen atom) | 5.301 |
| C-F | [F] (fluorine atom) + F[C](F)Oc1cc(C2CC2)no1 | 5.540 |

FC(F)(F)Oc1cc(C2CO2)on1:

| bond | radicals formed | enthalpy of homolysis (eV) |
| --- | --- | --- |
| C-O | F[C](F)F + [O]c1cc(C2CO2)on1 | 3.588 |
| C-H | FC(F)(F)Oc1cc([C]2CO2)on1 + [H] (hydrogen atom) | 4.262 |
| C-H | FC(F)(F)Oc1cc(C2[CH]O2)on1 + [H] (hydrogen atom) | 4.535 |
| C-O | [O]C(F)(F)F + [c]1cc(C2CO2)on1 | 4.839 |
| C-C | FC(F)(F)Oc1c[c]on1 + [CH]1CO1 | 5.044 |
| C-H | FC(F)(F)Oc1[c]c(C2CO2)on1 + [H] (hydrogen atom) | 5.365 |
| C-F | [F] (fluorine atom) + F[C](F)Oc1cc(C2CO2)on1 | 5.502 |